Relaxed molecules, calculated positions (bohr). Atoms in the order of the SMILES, hydrogens last

atom  x (bohr)  y (bohr)  z (bohr)
C1    -1.576    3.039     -1.984
C2    0.328     1.440     -0.617
O3    2.202     2.297     0.370
C4    -0.229    -1.384    -0.464
Br5   0.672     -2.748    -3.795
C6    1.268     -2.732    1.554
S7    0.226     -1.804    4.684
H8    -0.826    4.925     -2.273
H9    -3.284    3.146     -0.834
H10   -2.087    2.183     -3.783
H11   -2.246    -1.726    -0.281
H12   0.958     -4.758    1.428
H13   3.273     -2.350    1.339
H14   1.318     0.473     4.656

Bonds of each atom but hydrogen, with their lengths:
C1: C2 2.837, H8 2.050, H9 2.062, H10 2.057
C2: C1 2.837, O3 2.285, C4 2.882
O3: C2 2.285
C4: C2 2.882, Br5 3.711, C6 2.851, H11 2.054
Br5: C4 3.711
C6: C4 2.851, S7 3.427, H12 2.053, H13 2.052
S7: C6 3.427, H14 2.525

Double bond: C2=O3

C4 [C@@H]: H11, Br5, C6 clockwise seen from C2

SMILES: CC(=O)[C@@H](Br)CS

---

atom  x (bohr)  y (bohr)  z (bohr)
C1    -5.022    -3.116    -1.686
C2    -2.411    -3.400    -0.515
C3    -0.459    -1.774    -1.845
C4    2.141     -1.624    -0.649
C5    1.966     0.866     -0.240
S6    4.175     3.006     0.936
C7    2.825     4.012     3.817
O8    4.231     5.141     -0.732
O9    6.441     1.633     1.497
C10   -0.647    1.147     -1.366
H11   -6.413    -4.269    -0.705
H12   -5.658    -1.158    -1.608
H13   -5.004    -3.690    -3.665
H14   -1.814    -5.374    -0.592
H15   -2.465    -2.875    1.481
H16   -0.391    -2.228    -3.856
H17   3.615     -2.990    -0.286
H18   4.105     5.431     4.576
H19   0.985     4.843     3.438
H20   2.683     2.407     5.086
H21   -0.749    2.326     -3.046
H22   -2.131    1.685     -0.043

Bonds of each atom but hydrogen, with their lengths:
C1: C2 2.876, H11 2.056, H12 2.060, H13 2.061
C2: C1 2.876, C3 2.868, H14 2.064, H15 2.065
C3: C2 2.868, C4 2.866, C10 2.966, H16 2.063
C4: C3 2.866, C5 2.529, H17 2.042
C5: C4 2.529, S6 3.293, C10 2.859
S6: C5 3.293, C7 3.337, O8 2.710, O9 2.708
C7: S6 3.337, H18 2.056, H19 2.054, H20 2.051
O8: S6 2.710
O9: S6 2.708
C10: C3 2.966, C5 2.859, H21 2.055, H22 2.060

Double bonds: C4=C5, S6=O8, S6=O9

SMILES: CC[C@@H]1C=C(S(C)(=O)=O)C1

---

atom  x (bohr)  y (bohr)  z (bohr)
C1    1.524     -6.072    0.213
S2    2.327     -3.419    2.060
O3    0.161     -2.697    3.526
O4    4.686     -3.911    3.291
C5    2.862     -0.966    -0.225
C6    3.780     1.429     1.116
C7    1.348     2.870     1.756
C8    -0.435    2.378     -0.469
C9    -3.235    2.710     0.154
C10   -5.018    2.916     -2.096
O11   -5.644    0.585     -3.226
C12   0.344     -0.215    -1.420
O13   -0.772    -1.520    -2.934
H14   3.147     -6.604    -0.925
H15   1.072     -7.553    1.563
H16   -0.099    -5.614    -0.956
H17   4.162     -1.744    -1.616
H18   4.932     2.508     -0.209
H19   4.942     1.004     2.757
H20   0.514     2.102     3.474
H21   1.685     4.877     2.040
H22   0.066     3.661     -2.021
H23   -3.390    4.461     1.241
H24   -3.855    1.178     1.388
H25   -4.212    4.225     -3.490
H26   -6.800    3.724     -1.460
H27   -4.094    -0.316    -3.545

Bonds of each atom but hydrogen, with their lengths:
C1: S2 3.331, H14 2.052, H15 2.054, H16 2.052
S2: C1 3.331, O3 2.713, O4 2.706, C5 3.395
O3: S2 2.713
O4: S2 2.706
C5: S2 3.395, C6 2.894, C12 2.887, H17 2.057
C6: C5 2.894, C7 2.898, H18 2.061, H19 2.055
C7: C6 2.898, C8 2.893, H20 2.058, H21 2.055
C8: C7 2.893, C9 2.888, C12 2.870, H22 2.075
C9: C8 2.888, C10 2.878, H23 2.067, H24 2.063
C10: C9 2.878, O11 2.665, H25 2.075, H26 2.057
O11: C10 2.665, H27 1.821
C12: C5 2.887, C8 2.870, O13 2.289
O13: C12 2.289

Double bonds: S2=O3, S2=O4, C12=O13

C8 [C@H]: H22, C9, C12 anticlockwise seen from C7

SMILES: CS(=O)(=O)[C@@H]1CC[C@H](CCO)C1=O

---

atom  x (bohr)  y (bohr)  z (bohr)
C1    5.335     0.749     -1.594
C2    2.835     -0.654    -1.362
C3    2.751     -2.239    1.037
C4    0.665     1.251     -1.455
N5    -1.823    0.101     -1.387
C6    -2.536    -1.456    -3.535
C7    -3.363    0.036     0.659
O8    -5.296    -1.202    0.751
C9    -2.575    1.691     2.892
N10   -4.521    1.429     4.897
O11   -4.199    -0.248    6.447
O12   -6.290    2.903     4.840
H13   6.918     -0.568    -1.598
H14   5.426     1.857     -3.328
H15   5.596     2.034     -0.001
H16   2.640     -1.914    -2.989
H17   4.224     -3.677    1.008
H18   0.940     -3.195    1.267
H19   3.076     -1.059    2.699
H20   0.807     2.361     -3.191
H21   0.858     2.576     0.110
H22   -1.754    -0.613    -5.241
H23   -1.829    -3.383    -3.351
H24   -4.581    -1.525    -3.661
H25   -2.508    3.676     2.377
H26   -0.798    1.072     3.711

Bonds of each atom but hydrogen, with their lengths:
C1: C2 2.876, H13 2.059, H14 2.060, H15 2.063
C2: C1 2.876, C3 2.877, C4 2.889, H16 2.067
C3: C2 2.877, H17 2.059, H18 2.061, H19 2.064
C4: C2 2.889, N5 2.742, H20 2.065, H21 2.060
N5: C4 2.742, C6 2.747, C7 2.562
C6: N5 2.747, H22 2.057, H23 2.061, H24 2.050
C7: N5 2.562, O8 2.297, C9 2.889
O8: C7 2.297
C9: C7 2.889, N10 2.806, H25 2.052, H26 2.052
N10: C9 2.806, O11 2.306, O12 2.303
O11: N10 2.306
O12: N10 2.303

Double bonds: C7=O8, N10=O11

SMILES: CC(C)CN(C)C(=O)C[N+](=O)[O-]